Bond strengths (computed, gas phase, 298.15 K, from a machine-learned potential, ±0.02 eV)

COCC=CC=CCO

{"bond": "C-O", "radicals_formed": "methyl radical ([CH3]) + [O]CC=CC=CCO", "bond_dissociation_enthalpy_ev": 3.630}
{"bond": "C-O", "radicals_formed": "methoxy radical (C[O]) + [CH2]C=CC=CCO", "bond_dissociation_enthalpy_ev": 2.825}
{"bond": "C-C", "radicals_formed": "[CH2]OC + [CH]=CC=CCO", "bond_dissociation_enthalpy_ev": 4.257}
{"bond": "C-C", "radicals_formed": "[CH]=CCOC + [CH]=CCO", "bond_dissociation_enthalpy_ev": 5.082}
{"bond": "C-C", "radicals_formed": "[CH]=CC=CCOC + [CH2]O", "bond_dissociation_enthalpy_ev": 4.281}
{"bond": "C-O", "radicals_formed": "[CH2]C=CC=CCOC + hydroxyl radical ([OH])", "bond_dissociation_enthalpy_ev": 3.214}
{"bond": "C-H", "radicals_formed": "[CH2]OCC=CC=CCO + hydrogen atom ([H])", "bond_dissociation_enthalpy_ev": 4.182}
{"bond": "C-H", "radicals_formed": "CO[CH]C=CC=CCO + hydrogen atom ([H])", "bond_dissociation_enthalpy_ev": 3.283}
{"bond": "C-H", "radicals_formed": "COC[C]=CC=CCO + hydrogen atom ([H])", "bond_dissociation_enthalpy_ev": 4.784}
{"bond": "C-H", "radicals_formed": "COCC=[C]C=CCO + hydrogen atom ([H])", "bond_dissociation_enthalpy_ev": 4.462}
{"bond": "C-H", "radicals_formed": "COCC=C[C]=CCO + hydrogen atom ([H])", "bond_dissociation_enthalpy_ev": 4.434}
{"bond": "C-H", "radicals_formed": "COCC=CC=[C]CO + hydrogen atom ([H])", "bond_dissociation_enthalpy_ev": 4.793}
{"bond": "C-H", "radicals_formed": "COCC=CC=C[CH]O + hydrogen atom ([H])", "bond_dissociation_enthalpy_ev": 3.279}
{"bond": "O-H", "radicals_formed": "COCC=CC=CC[O] + hydrogen atom ([H])", "bond_dissociation_enthalpy_ev": 4.585}

C#CC1CCC(C(F)(F)F)C(C(N)=O)C1

{"bond": "C-C", "radicals_formed": "[C]#C + NC(=O)C1C[CH]CCC1C(F)(F)F", "bond_dissociation_enthalpy_ev": 5.407}
{"bond": "C-C", "radicals_formed": "C#CC1CC[CH]C(C(N)=O)C1 + F[C](F)F", "bond_dissociation_enthalpy_ev": 4.363}
{"bond": "C-F", "radicals_formed": "C#CC1CCC([C](F)F)C(C(N)=O)C1 + fluorine atom ([F])", "bond_dissociation_enthalpy_ev": 5.549}
{"bond": "C-C", "radicals_formed": "C#CC1C[CH]C(C(F)(F)F)CC1 + N[C]=O", "bond_dissociation_enthalpy_ev": 3.736}
{"bond": "C-N", "radicals_formed": "C#CC1CCC(C(F)(F)F)C([C]=O)C1 + amino radical ([NH2])", "bond_dissociation_enthalpy_ev": 4.364}
{"bond": "C-H", "radicals_formed": "[C]#CC1CCC(C(F)(F)F)C(C(N)=O)C1 + hydrogen atom ([H])", "bond_dissociation_enthalpy_ev": 5.807}
{"bond": "C-H", "radicals_formed": "C#C[C]1CCC(C(F)(F)F)C(C(N)=O)C1 + hydrogen atom ([H])", "bond_dissociation_enthalpy_ev": 3.810}
{"bond": "C-H", "radicals_formed": "C#CC1[CH]CC(C(F)(F)F)C(C(N)=O)C1 + hydrogen atom ([H])", "bond_dissociation_enthalpy_ev": 4.407}
{"bond": "C-H", "radicals_formed": "C#CC1C[CH]C(C(F)(F)F)C(C(N)=O)C1 + hydrogen atom ([H])", "bond_dissociation_enthalpy_ev": 4.335}
{"bond": "C-H", "radicals_formed": "C#CC1CC[C](C(F)(F)F)C(C(N)=O)C1 + hydrogen atom ([H])", "bond_dissociation_enthalpy_ev": 4.298}
{"bond": "C-H", "radicals_formed": "C#CC1CCC(C(F)(F)F)[C](C(N)=O)C1 + hydrogen atom ([H])", "bond_dissociation_enthalpy_ev": 4.119}
{"bond": "N-H", "radicals_formed": "C#CC1CCC(C(F)(F)F)C(C([NH])=O)C1 + hydrogen atom ([H])", "bond_dissociation_enthalpy_ev": 4.893}
{"bond": "C-H", "radicals_formed": "C#CC1[CH]C(C(N)=O)C(C(F)(F)F)CC1 + hydrogen atom ([H])", "bond_dissociation_enthalpy_ev": 4.395}